Distorted molecules: calculated positions (Å) and forces (eV/Å, ±0.009); atoms in the order of the SMILES, hydrogens last

COCC(=C=O)CC(F)F:

Energy above the relaxed shape: 4.144 eV

18
positions, forces
C 2.244 0.155 0.137 -8.537 -12.613 0.619
O 1.269 -0.070 1.205 0.277 1.400 1.316
C 0.273 -1.161 1.119 4.273 4.435 -5.720
C -0.627 -0.738 0.082 -0.657 -4.361 -8.213
C -0.582 -1.525 -1.210 0.057 0.251 2.508
O -0.597 -2.329 -2.095 0.004 2.474 2.349
C -1.568 0.378 0.054 -3.456 -0.284 -0.888
C -1.073 1.732 -0.262 5.606 -0.470 -1.326
F -0.612 1.664 -1.611 -0.435 -0.061 0.562
F -1.904 2.711 -0.244 -2.034 1.283 0.549
H 1.806 0.219 -0.772 -1.464 0.438 -2.874
H 2.826 0.779 0.315 8.445 10.717 3.445
H 2.817 -0.760 0.198 0.492 -0.476 -0.743
H 0.822 -1.996 0.967 0.922 -3.092 -0.314
H -0.319 -1.077 1.854 -3.144 0.140 6.694
H -2.458 0.204 -0.757 1.956 0.218 2.019
H -2.010 0.380 1.044 -0.500 0.351 0.241
H -0.082 2.002 0.265 -1.802 -0.352 -0.221

C[S@@](=O)[C@H](C=O)CC(N)=O:

Energy above the relaxed shape: 3.065 eV

19
positions, forces
C -2.388 -0.107 -0.250 -1.823 -0.514 4.823
S -1.207 0.922 0.545 -2.649 4.814 -1.177
O -1.811 1.508 1.850 1.355 -2.167 -1.793
C 0.001 -0.254 0.793 1.985 1.421 4.440
C 0.938 0.560 1.761 8.913 -2.530 -6.281
O 2.278 0.610 1.458 -7.150 0.104 1.810
C 0.674 -0.968 -0.280 0.408 -4.217 0.367
C 0.879 -0.084 -1.414 1.780 0.099 -0.543
N 2.049 0.633 -1.469 -3.994 -0.491 -3.934
O 0.025 -0.101 -2.247 -1.330 0.902 -2.270
H -3.349 0.369 -0.435 0.311 0.015 0.161
H -2.018 -0.626 -1.008 1.818 -1.280 -3.930
H -2.432 -0.955 0.505 -1.008 0.891 -0.389
H -0.409 -0.843 1.559 -0.805 -1.818 0.893
H 0.620 0.818 2.668 -1.379 1.500 3.537
H 1.689 -1.382 0.054 -1.576 0.489 -0.019
H -0.045 -1.918 -0.575 2.005 2.495 0.371
H 2.086 1.265 -2.266 0.471 -0.170 0.780
H 2.596 0.616 -0.712 2.666 0.456 3.154